Enthalpies of isomers, computed (gas phase, 298.15 K)

**C5H8O3S (±0.19 kcal/mol)**

{"isomer": "C[S@@](=O)CO/C=C/C=O", "relative_enthalpy_kcal_per_mol": 0.0}
{"isomer": "C[S@@](=O)CO/C=C\\C=O", "relative_enthalpy_kcal_per_mol": 1.7}

**C15H27ClN2O (±0.8 kcal/mol)**

{"isomer": "CCO[C@@H]1CN[C@@H](/C=N/C2(Cl)CCCCC2)[C@H](C)C1", "relative_enthalpy_kcal_per_mol": 11.9}
{"isomer": "CN[C@@H]1C[C@H]2[C@@H](CCN[C@H]2Cl)[C@@H]2CCC[C@H](CO)[C@H]21", "relative_enthalpy_kcal_per_mol": 0.0}

**C11H17F3N2O3S (±0.3 kcal/mol)**

{"isomer": "CC(=O)N/C(=C/F)[C@@H]1CCC[C@@]1(S)OCN(O)C(F)F", "relative_enthalpy_kcal_per_mol": 4.6}
{"isomer": "CC(=O)N/C(=C\\F)[C@@H]1CCC[C@]1(S)OCN(O)C(F)F", "relative_enthalpy_kcal_per_mol": 2.8}
{"isomer": "CC(=O)N/C(=C\\F)[C@@H]1CCC[C@@]1(S)OCN(O)C(F)F", "relative_enthalpy_kcal_per_mol": 2.0}
{"isomer": "CC(=O)N/C(=C/F)[C@@H]1CCC[C@]1(S)OCN(O)C(F)F", "relative_enthalpy_kcal_per_mol": 0.0}

**C6H10ClN3 (±0.5 kcal/mol)**

{"isomer": "Cc1n[nH]c(N(C)C)c1Cl", "relative_enthalpy_kcal_per_mol": 21.3}
{"isomer": "CC(C)(C)n1nncc1Cl", "relative_enthalpy_kcal_per_mol": 23.1}
{"isomer": "CNCc1c[nH]nc1CCl", "relative_enthalpy_kcal_per_mol": 18.1}
{"isomer": "CC(C)(C)c1n[nH]c(Cl)n1", "relative_enthalpy_kcal_per_mol": 0.0}